Bond lengths and angles, calculated (gas phase, atoms numbered as in the SMILES, hydrogens last):

**CS(=O)(=O)c1coc([C@H](O)[C@@H](NO)SC(F)(F)c2nnsn2)c1**

{"bond": "C1-S2", "length_angstrom": 1.765}
{"bond": "S2=O3", "length_angstrom": 1.432}
{"bond": "S2=O4", "length_angstrom": 1.431}
{"bond": "S2-C5", "length_angstrom": 1.741}
{"bond": "C5:C6", "length_angstrom": 1.357}
{"bond": "C6:O7", "length_angstrom": 1.349}
{"bond": "O7:C8", "length_angstrom": 1.369}
{"bond": "C8-C9", "length_angstrom": 1.485}
{"bond": "C9-O10", "length_angstrom": 1.425}
{"bond": "C9-C11", "length_angstrom": 1.529}
{"bond": "C11-N12", "length_angstrom": 1.455}
{"bond": "N12-O13", "length_angstrom": 1.425}
{"bond": "C11-S14", "length_angstrom": 1.815}
{"bond": "S14-C15", "length_angstrom": 1.809}
{"bond": "C15-F16", "length_angstrom": 1.351}
{"bond": "C15-F17", "length_angstrom": 1.352}
{"bond": "C15-C18", "length_angstrom": 1.506}
{"bond": "C18:N19", "length_angstrom": 1.365}
{"bond": "N19:N20", "length_angstrom": 1.293}
{"bond": "N20:S21", "length_angstrom": 1.653}
{"bond": "S21:N22", "length_angstrom": 1.614}
{"bond": "C8:C23", "length_angstrom": 1.354}
{"bond": "C23:C5", "length_angstrom": 1.432}
{"bond": "N22:C18", "length_angstrom": 1.312}
{"bond": "C1-H24", "length_angstrom": 1.088}
{"bond": "C1-H25", "length_angstrom": 1.086}
{"bond": "C1-H26", "length_angstrom": 1.087}
{"bond": "C6-H27", "length_angstrom": 1.074}
{"bond": "C9-H28", "length_angstrom": 1.093}
{"bond": "O10-H29", "length_angstrom": 0.960}
{"bond": "C11-H30", "length_angstrom": 1.096}
{"bond": "N12-H31", "length_angstrom": 1.015}
{"bond": "O13-H32", "length_angstrom": 0.964}
{"bond": "C23-H33", "length_angstrom": 1.076}

{"angle": "C1-S2-O3", "value_degrees": 108.1}
{"angle": "C1-S2-O4", "value_degrees": 107.8}
{"angle": "C1-S2-C5", "value_degrees": 103.4}
{"angle": "O3-S2-O4", "value_degrees": 121.0}
{"angle": "O3-S2-C5", "value_degrees": 107.3}
{"angle": "O4-S2-C5", "value_degrees": 107.9}
{"angle": "S2-C5-C6", "value_degrees": 124.8}
{"angle": "S2-C5-C23", "value_degrees": 128.4}
{"angle": "C6-C5-C23", "value_degrees": 106.8}
{"angle": "C5-C6-O7", "value_degrees": 110.1}
{"angle": "C6-O7-C8", "value_degrees": 107.1}
{"angle": "O7-C8-C9", "value_degrees": 117.1}
{"angle": "O7-C8-C23", "value_degrees": 110.5}
{"angle": "C9-C8-C23", "value_degrees": 132.4}

**CS(=O)(=O)c1coc(/C=N/O)n1**

{"bond": "C1-S2", "length_angstrom": 1.761}
{"bond": "S2=O3", "length_angstrom": 1.428}
{"bond": "S2=O4", "length_angstrom": 1.432}
{"bond": "S2-C5", "length_angstrom": 1.750}
{"bond": "C5:C6", "length_angstrom": 1.352}
{"bond": "C6:O7", "length_angstrom": 1.357}
{"bond": "O7:C8", "length_angstrom": 1.356}
{"bond": "C8-C9", "length_angstrom": 1.448}
{"bond": "C9=N10", "length_angstrom": 1.277}
{"bond": "N10-O11", "length_angstrom": 1.385}
{"bond": "C8:N12", "length_angstrom": 1.297}
{"bond": "N12:C5", "length_angstrom": 1.384}
{"bond": "C1-H13", "length_angstrom": 1.086}
{"bond": "C1-H14", "length_angstrom": 1.088}
{"bond": "C1-H15", "length_angstrom": 1.087}
{"bond": "C6-H16", "length_angstrom": 1.073}
{"bond": "C9-H17", "length_angstrom": 1.084}
{"bond": "O11-H18", "length_angstrom": 0.960}

{"angle": "C1-S2-O3", "value_degrees": 108.1}
{"angle": "C1-S2-O4", "value_degrees": 109.3}
{"angle": "C1-S2-C5", "value_degrees": 102.7}
{"angle": "O3-S2-O4", "value_degrees": 120.8}
{"angle": "O3-S2-C5", "value_degrees": 108.8}
{"angle": "O4-S2-C5", "value_degrees": 105.7}
{"angle": "S2-C5-C6", "value_degrees": 126.3}
{"angle": "S2-C5-N12", "value_degrees": 123.9}
{"angle": "C6-C5-N12", "value_degrees": 109.8}
{"angle": "C5-C6-O7", "value_degrees": 107.6}
{"angle": "C6-O7-C8", "value_degrees": 104.5}
{"angle": "O7-C8-C9", "value_degrees": 120.0}
{"angle": "O7-C8-N12", "value_degrees": 114.5}
{"angle": "C9-C8-N12", "value_degrees": 125.5}

**CS(=O)(=O)c1coc(/C=N\O)n1**

{"bond": "C1-S2", "length_angstrom": 1.761}
{"bond": "S2=O3", "length_angstrom": 1.431}
{"bond": "S2=O4", "length_angstrom": 1.427}
{"bond": "S2-C5", "length_angstrom": 1.753}
{"bond": "C5:C6", "length_angstrom": 1.351}
{"bond": "C6:O7", "length_angstrom": 1.359}
{"bond": "O7:C8", "length_angstrom": 1.356}
{"bond": "C8-C9", "length_angstrom": 1.446}
{"bond": "C9=N10", "length_angstrom": 1.289}
{"bond": "N10-O11", "length_angstrom": 1.358}
{"bond": "C8:N12", "length_angstrom": 1.301}
{"bond": "N12:C5", "length_angstrom": 1.384}
{"bond": "C1-H13", "length_angstrom": 1.087}
{"bond": "C1-H14", "length_angstrom": 1.086}
{"bond": "C1-H15", "length_angstrom": 1.088}
{"bond": "C6-H16", "length_angstrom": 1.073}
{"bond": "C9-H17", "length_angstrom": 1.079}
{"bond": "O11-H18", "length_angstrom": 0.979}

{"angle": "C1-S2-O3", "value_degrees": 109.3}
{"angle": "C1-S2-O4", "value_degrees": 108.3}
{"angle": "C1-S2-C5", "value_degrees": 102.7}
{"angle": "O3-S2-O4", "value_degrees": 121.1}
{"angle": "O3-S2-C5", "value_degrees": 105.5}
{"angle": "O4-S2-C5", "value_degrees": 108.4}
{"angle": "S2-C5-C6", "value_degrees": 126.5}
{"angle": "S2-C5-N12", "value_degrees": 124.0}
{"angle": "C6-C5-N12", "value_degrees": 109.4}
{"angle": "C5-C6-O7", "value_degrees": 107.7}
{"angle": "C6-O7-C8", "value_degrees": 104.9}
{"angle": "O7-C8-C9", "value_degrees": 118.2}
{"angle": "O7-C8-N12", "value_degrees": 113.8}
{"angle": "C9-C8-N12", "value_degrees": 128.0}

**CS(=O)(=O)c1cocc1/C=N\[C@H]1CCCCO1**

{"bond": "C1-S2", "length_angstrom": 1.765}
{"bond": "S2=O3", "length_angstrom": 1.432}
{"bond": "S2=O4", "length_angstrom": 1.432}
{"bond": "S2-C5", "length_angstrom": 1.741}
{"bond": "C5:C6", "length_angstrom": 1.354}
{"bond": "C6:O7", "length_angstrom": 1.350}
{"bond": "O7:C8", "length_angstrom": 1.359}
{"bond": "C8:C9", "length_angstrom": 1.364}
{"bond": "C9-C10", "length_angstrom": 1.470}
{"bond": "C10=N11", "length_angstrom": 1.278}
{"bond": "N11-C12", "length_angstrom": 1.460}
{"bond": "C12-C13", "length_angstrom": 1.520}
{"bond": "C13-C14", "length_angstrom": 1.524}
{"bond": "C14-C15", "length_angstrom": 1.524}
{"bond": "C15-C16", "length_angstrom": 1.515}
{"bond": "C16-O17", "length_angstrom": 1.430}
{"bond": "C9:C5", "length_angstrom": 1.446}
{"bond": "O17-C12", "length_angstrom": 1.418}
{"bond": "C1-H18", "length_angstrom": 1.087}
{"bond": "C1-H19", "length_angstrom": 1.086}
{"bond": "C1-H20", "length_angstrom": 1.088}
{"bond": "C6-H21", "length_angstrom": 1.074}
{"bond": "C8-H22", "length_angstrom": 1.074}
{"bond": "C10-H23", "length_angstrom": 1.087}
{"bond": "C12-H24", "length_angstrom": 1.095}
{"bond": "C13-H25", "length_angstrom": 1.090}
{"bond": "C13-H26", "length_angstrom": 1.092}
{"bond": "C14-H27", "length_angstrom": 1.090}
{"bond": "C14-H28", "length_angstrom": 1.091}
{"bond": "C15-H29", "length_angstrom": 1.092}
{"bond": "C15-H30", "length_angstrom": 1.091}
{"bond": "C16-H31", "length_angstrom": 1.093}
{"bond": "C16-H32", "length_angstrom": 1.088}

{"angle": "C1-S2-O3", "value_degrees": 108.3}
{"angle": "C1-S2-O4", "value_degrees": 107.6}
{"angle": "C1-S2-C5", "value_degrees": 103.4}
{"angle": "O3-S2-O4", "value_degrees": 120.7}
{"angle": "O3-S2-C5", "value_degrees": 107.1}
{"angle": "O4-S2-C5", "value_degrees": 108.4}
{"angle": "S2-C5-C6", "value_degrees": 123.3}
{"angle": "S2-C5-C9", "value_degrees": 129.6}
{"angle": "C6-C5-C9", "value_degrees": 107.1}
{"angle": "C5-C6-O7", "value_degrees": 110.0}
{"angle": "C6-O7-C8", "value_degrees": 107.4}
{"angle": "O7-C8-C9", "value_degrees": 111.0}
{"angle": "C8-C9-C10", "value_degrees": 130.5}
{"angle": "C8-C9-C5", "value_degrees": 104.4}

**CS(=O)(=O)c1csc([C@H](O)c2cc3cscc3cc2N)c1**

{"bond": "C1-S2", "length_angstrom": 1.766}
{"bond": "S2=O3", "length_angstrom": 1.433}
{"bond": "S2=O4", "length_angstrom": 1.433}
{"bond": "S2-C5", "length_angstrom": 1.751}
{"bond": "C5:C6", "length_angstrom": 1.366}
{"bond": "C6:S7", "length_angstrom": 1.707}
{"bond": "S7:C8", "length_angstrom": 1.727}
{"bond": "C8-C9", "length_angstrom": 1.514}
{"bond": "C9-O10", "length_angstrom": 1.412}
{"bond": "C9-C11", "length_angstrom": 1.511}
{"bond": "C11:C12", "length_angstrom": 1.362}
{"bond": "C12:C13", "length_angstrom": 1.426}
{"bond": "C13:C14", "length_angstrom": 1.383}
{"bond": "C14:S15", "length_angstrom": 1.695}
{"bond": "S15:C16", "length_angstrom": 1.698}
{"bond": "C16:C17", "length_angstrom": 1.383}
{"bond": "C17:C18", "length_angstrom": 1.426}
{"bond": "C18:C19", "length_angstrom": 1.364}
{"bond": "C19-N20", "length_angstrom": 1.415}
{"bond": "C8:C21", "length_angstrom": 1.365}
{"bond": "C21:C5", "length_angstrom": 1.424}
{"bond": "C19:C11", "length_angstrom": 1.446}
{"bond": "C17:C13", "length_angstrom": 1.436}
{"bond": "C1-H22", "length_angstrom": 1.088}
{"bond": "C1-H23", "length_angstrom": 1.086}
{"bond": "C1-H24", "length_angstrom": 1.087}
{"bond": "C6-H25", "length_angstrom": 1.077}
{"bond": "C9-H26", "length_angstrom": 1.091}
{"bond": "O10-H27", "length_angstrom": 0.968}
{"bond": "C12-H28", "length_angstrom": 1.083}
{"bond": "C14-H29", "length_angstrom": 1.077}
{"bond": "C16-H30", "length_angstrom": 1.077}
{"bond": "C18-H31", "length_angstrom": 1.083}
{"bond": "N20-H32", "length_angstrom": 1.009}
{"bond": "N20-H33", "length_angstrom": 1.013}
{"bond": "C21-H34", "length_angstrom": 1.079}

{"angle": "C1-S2-O3", "value_degrees": 108.0}
{"angle": "C1-S2-O4", "value_degrees": 107.7}
{"angle": "C1-S2-C5", "value_degrees": 103.5}
{"angle": "O3-S2-O4", "value_degrees": 120.8}
{"angle": "O3-S2-C5", "value_degrees": 107.7}
{"angle": "O4-S2-C5", "value_degrees": 107.9}
{"angle": "S2-C5-C6", "value_degrees": 122.1}
{"angle": "S2-C5-C21", "value_degrees": 124.2}
{"angle": "C6-C5-C21", "value_degrees": 113.7}
{"angle": "C5-C6-S7", "value_degrees": 110.8}
{"angle": "C6-S7-C8", "value_degrees": 92.4}
{"angle": "S7-C8-C9", "value_degrees": 121.2}
{"angle": "S7-C8-C21", "value_degrees": 111.3}
{"angle": "C9-C8-C21", "value_degrees": 127.5}

**CS(=O)(=O)c1csc(O)c1**

{"bond": "C1-S2", "length_angstrom": 1.767}
{"bond": "S2=O3", "length_angstrom": 1.432}
{"bond": "S2=O4", "length_angstrom": 1.433}
{"bond": "S2-C5", "length_angstrom": 1.750}
{"bond": "C5:C6", "length_angstrom": 1.362}
{"bond": "C6:S7", "length_angstrom": 1.714}
{"bond": "S7:C8", "length_angstrom": 1.727}
{"bond": "C8-O9", "length_angstrom": 1.352}
{"bond": "C8:C10", "length_angstrom": 1.362}
{"bond": "C10:C5", "length_angstrom": 1.427}
{"bond": "C1-H11", "length_angstrom": 1.086}
{"bond": "C1-H12", "length_angstrom": 1.088}
{"bond": "C1-H13", "length_angstrom": 1.086}
{"bond": "C6-H14", "length_angstrom": 1.076}
{"bond": "O9-H15", "length_angstrom": 0.961}
{"bond": "C10-H16", "length_angstrom": 1.079}

{"angle": "C1-S2-O3", "value_degrees": 107.8}
{"angle": "C1-S2-O4", "value_degrees": 107.6}
{"angle": "C1-S2-C5", "value_degrees": 103.4}
{"angle": "O3-S2-O4", "value_degrees": 121.0}
{"angle": "O3-S2-C5", "value_degrees": 107.9}
{"angle": "O4-S2-C5", "value_degrees": 107.9}
{"angle": "S2-C5-C6", "value_degrees": 122.0}
{"angle": "S2-C5-C10", "value_degrees": 123.7}
{"angle": "C6-C5-C10", "value_degrees": 114.3}
{"angle": "C5-C6-S7", "value_degrees": 111.0}
{"angle": "C6-S7-C8", "value_degrees": 91.5}
{"angle": "S7-C8-O9", "value_degrees": 116.9}
{"angle": "S7-C8-C10", "value_degrees": 112.8}
{"angle": "O9-C8-C10", "value_degrees": 130.3}